**Geometry and vibrations of Cc1ccc([C@@H](CN)Cc2ccco2)cc1, C14H17NO, calculated (gas phase, Å, at the energy minimum)**

Vibrational wavenumbers, cm⁻¹: 10, 22, 28, 38, 70, 84, 135, 173, 190, 198, 271, 311, 332, 347, 360, 413, 416, 478, 528, 570, 610, 649, 661, 703, 733, 736, 747, 812, 824, 829, 849, 859, 874, 898, 905, 946, 961, 983, 994, 1008, 1026, 1040, 1054, 1058, 1065, 1107, 1124, 1138, 1164, 1180, 1190, 1203, 1231, 1243, 1245, 1269, 1283, 1320, 1335, 1338, 1363, 1396, 1418, 1424, 1429, 1449, 1476, 1497, 1502, 1518, 1552, 1555, 1622, 1646, 1656, 1665, 2967, 3035, 3038, 3057, 3067, 3093, 3104, 3126, 3160, 3167, 3178, 3184, 3255, 3266, 3291, 3498, 3588
Zero-point energy: 176.4 kcal/mol
Entropy at 298.15 K (vibrations below 60 cm^-1 counted as 60): 525.2 J/(mol K)
Rotational constants (GHz): 0.646, 0.416, 0.296

33
Cc1ccc([C@@H](CN)Cc2ccco2)cc1 C14H17NO
C -1.896 3.439 -1.828
C -1.198 2.181 -1.392
C 0.192 2.129 -1.294
C 0.840 0.958 -0.919
C 0.118 -0.202 -0.629
C 0.818 -1.472 -0.208
C 1.811 -1.947 -1.262
N 1.118 -2.233 -2.513
C 1.523 -1.292 1.146
C 0.576 -0.956 2.237
C 0.350 0.160 2.975
C -0.759 -0.136 3.833
C -1.122 -1.408 3.548
O -0.321 -1.927 2.576
C -1.270 -0.148 -0.725
C -1.918 1.026 -1.098
H -2.868 3.535 -1.347
H -2.061 3.438 -2.906
H -1.305 4.320 -1.585
H 0.775 3.015 -1.511
H 1.921 0.952 -0.848
H 0.061 -2.251 -0.097
H 2.276 -2.871 -0.913
H 2.612 -1.202 -1.361
H 0.692 -1.387 -2.871
H 1.771 -2.554 -3.215
H 2.262 -0.493 1.078
H 2.058 -2.213 1.394
H 0.899 1.083 2.905
H -1.221 0.510 4.558
H -1.884 -2.062 3.927
H -1.849 -1.033 -0.498
H -2.999 1.042 -1.158